Computed acidities (gas phase, 298.15 K, ±0.5 kcal/mol):

c1ccc(CC2CCN2)cc1:

ion formed,atom,deprotonation enthalpy (kcal/mol)
c1ccc(CC2CC[N-]2)cc1,N,387.1

OB(O)C1CCC(c2ccco2)C1:

ion formed,atom,deprotonation enthalpy (kcal/mol)
[O-]B(O)C1CCC(c2ccco2)C1,O,356.6